## Calculated geometry (isolated molecules, Å, at the energy minimum)

25
C11H11NOS
H 1.458 -1.863 -2.374
H 1.565 0.748 2.079
H -4.578 0.649 0.491
C -1.695 1.183 1.131
H 4.960 -1.792 -0.584
C -1.715 0.476 -0.061
O 3.512 -0.490 0.971
C 3.947 -1.792 -0.974
C -0.508 1.274 1.896
H -5.246 2.229 0.933
C -0.519 -0.128 -0.457
N -0.253 -0.878 -1.584
H -0.914 -1.101 -2.304
C -4.360 1.712 0.575
C 1.057 -1.267 -1.573
H 3.942 -1.380 -1.983
C 0.668 -0.047 0.287
C 0.663 0.672 1.491
H -0.532 1.836 2.821
C 1.671 -0.782 -0.441
H 3.579 -2.817 -1.029
H -4.079 2.119 -0.394
C 3.070 -0.973 -0.057
H -2.607 0.391 -0.664
S -3.088 2.021 1.802
SMILES: CSc1ccc2c(C(C)=O)c[nH]c2c1

29
C12H15NS
H 2.115 1.081 -2.559
N -0.436 -0.182 -2.518
C 1.890 0.497 0.795
C -2.878 -0.434 1.364
C 0.462 0.123 -1.527
C -1.806 -2.694 1.079
H 0.266 -0.418 1.834
H 4.571 3.827 0.321
H -0.309 -0.001 -3.494
C 3.644 3.260 0.297
C 0.647 -0.101 0.874
C 1.707 0.744 -1.616
H -0.938 -2.423 1.681
C -1.383 -0.879 -0.596
H -3.321 0.420 0.853
C 2.418 0.929 -0.441
H -3.628 -0.870 2.024
C -1.539 -0.782 -1.951
H 2.897 3.809 -0.271
S 4.017 1.684 -0.506
H -1.492 -3.454 0.366
H -2.552 -3.130 1.744
C -0.097 -0.301 -0.301
H 3.295 3.101 1.314
H -2.061 -0.064 1.984
C -2.375 -1.471 0.360
H 2.483 0.634 1.688
H -2.366 -1.100 -2.564
H -3.231 -1.802 -0.235
SMILES: CSc1ccc2c(C(C)C)c[nH]c2c1

23
C10H8F3NS
C 1.576 -3.841 0.954
F 0.151 3.160 -2.453
C 0.171 3.363 -1.126
F -0.385 4.559 -0.900
F 1.466 3.455 -0.784
H 1.520 0.580 -1.676
H 1.556 -1.854 -1.280
H -1.796 -1.580 1.386
H 1.723 -3.267 1.865
H -2.736 1.080 1.567
C -0.524 2.289 -0.387
C -1.120 0.265 0.459
N -1.970 1.236 0.940
H 1.672 -4.902 1.174
C -1.092 -1.106 0.717
H -2.145 3.350 0.680
S -0.099 -3.605 0.321
H 2.321 -3.565 0.213
C -1.608 2.453 0.428
C -0.112 -1.852 0.082
C 0.799 0.123 -1.013
C 0.820 -1.237 -0.783
C -0.189 0.896 -0.386
SMILES: CSc1ccc2c(C(F)(F)F)c[nH]c2c1